Geometry and vibrations, computed (gas phase, Å, at the energy minimum)

COC(=O)c1cc(/C=N\O)nc(/N=N/C2CCCC2)c1, C13H16N4O3

36
COC(=O)c1cc(/C=N\O)nc(/N=N/C2CCCC2)c1
H 2.52 0.65 -0.54
C -1.44 -3.08 -1.71
H -1.62 3.98 1.97
C 1.72 2.53 0.20
N 0.52 -0.93 -0.10
H 0.40 -3.21 -0.48
C -2.87 -3.58 0.17
C 5.09 3.44 -0.92
H -2.15 0.71 1.31
C 0.53 0.47 0.21
C 1.69 1.16 -0.09
H -3.50 -4.29 0.70
O 2.97 4.56 0.14
H -3.53 -3.72 -1.92
C -1.67 2.93 1.71
N -0.63 -1.42 -0.12
H -1.06 -4.56 0.82
O -2.98 1.06 1.72
C 2.92 3.37 -0.09
O 3.92 2.67 -0.62
H -0.83 -3.56 -2.47
H 4.86 4.21 -1.65
C -0.50 2.34 1.08
H -3.32 -2.59 0.26
N -0.53 1.03 0.78
H 5.81 2.73 -1.32
N -2.80 2.38 2.01
H -2.43 -4.99 -1.40
C -0.63 -2.85 -0.41
C 0.62 3.12 0.79
H 0.64 4.18 1.03
H -1.33 -3.03 1.66
C -1.44 -3.54 0.70
H -1.77 -2.12 -2.10
H 5.47 3.90 -0.01
C -2.66 -3.93 -1.30

Vibrational wavenumbers, cm⁻¹: 10, 24, 36, 51, 59, 70, 82, 106, 121, 157, 181, 195, 216, 243, 258, 268, 286, 326, 374, 418, 442, 460, 472, 522, 544, 554, 564, 668, 685, 707, 754, 768, 785, 830, 838, 842, 874, 881, 893, 904, 923, 926, 929, 939, 949, 984, 1016, 1023, 1028, 1033, 1050, 1071, 1102, 1128, 1186, 1193, 1199, 1220, 1223, 1241, 1257, 1260, 1286, 1313, 1316, 1336, 1352, 1358, 1359, 1369, 1378, 1419, 1472, 1483, 1486, 1489, 1497, 1498, 1507, 1516, 1560, 1569, 1604, 1634, 1656, 1789, 3045, 3049, 3055, 3059, 3070, 3072, 3106, 3107, 3114, 3121, 3155, 3186, 3188, 3214, 3239, 3321
Zero-point energy: 758 kJ/mol
Entropy at 298.15 K (vibrations below 60 cm^-1 counted as 60): 595.1 J/(mol K)
Rotational constants (GHz): 0.519, 0.169, 0.132

C#C[C@@H]1CC[C@](C=C)(C(=O)[C@@H](C)C2(F)CCCCC2)NC1, C18H26FNO

47
C#C[C@@H]1CC[C@](C=C)(C(=O)[C@@H](C)C2(F)CCCCC2)NC1
C 1.02 1.41 3.34
H -3.11 -0.13 1.23
H -3.68 -0.18 2.89
H 0.65 2.52 -1.07
C 3.05 1.62 -3.40
C 1.94 -0.39 -2.38
H -2.40 -2.26 3.29
H 2.40 1.58 -4.28
C -1.14 -0.22 -1.82
H 4.00 2.04 -3.73
H -5.60 -3.80 0.99
H -1.18 -3.35 1.43
H 1.27 -0.51 -3.23
H 3.09 2.60 -1.49
N -0.20 -1.55 1.75
H -1.99 -0.77 -1.43
C -1.58 0.28 2.71
H -0.83 -0.70 -2.74
H 0.15 1.91 3.75
F 2.16 0.56 -0.25
H 1.99 1.73 3.69
C -0.01 -0.18 -0.80
H -1.48 0.79 -2.05
H -1.66 -2.05 0.35
O -1.06 1.62 0.36
H 1.82 -0.02 2.03
C 1.09 1.91 -1.85
C -2.62 -1.95 2.26
C -0.52 0.54 0.45
H 2.10 -1.38 -1.95
C -4.75 -3.28 1.36
H -1.74 1.36 2.66
H -1.37 0.01 3.74
C -2.84 -0.44 2.25
H 0.28 -1.19 -0.51
H 0.17 -1.90 2.63
H 3.69 -0.44 -3.64
C 3.26 0.21 -2.87
H 0.38 1.89 -2.68
C -0.36 -0.10 1.86
C 0.92 0.44 2.44
C 2.41 2.50 -2.34
H 3.97 0.23 -2.04
H 2.24 3.50 -2.73
C -3.80 -2.68 1.79
C 1.27 0.49 -1.35
C -1.40 -2.28 1.39

Vibrational wavenumbers, cm⁻¹: 22, 28, 44, 57, 86, 111, 123, 137, 156, 172, 184, 208, 222, 231, 250, 255, 273, 287, 315, 320, 352, 378, 383, 408, 421, 447, 462, 478, 491, 500, 516, 536, 557, 591, 608, 646, 651, 669, 717, 740, 752, 783, 794, 817, 850, 864, 886, 917, 927, 942, 944, 957, 959, 968, 987, 1009, 1013, 1026, 1037, 1059, 1060, 1081, 1090, 1095, 1102, 1117, 1121, 1163, 1174, 1178, 1184, 1189, 1192, 1227, 1250, 1283, 1285, 1304, 1308, 1316, 1326, 1329, 1335, 1351, 1363, 1369, 1372, 1377, 1390, 1391, 1397, 1405, 1412, 1417, 1451, 1475, 1482, 1486, 1489, 1493, 1494, 1496, 1502, 1508, 1510, 1514, 1684, 1753, 2169, 3014, 3016, 3035, 3038, 3040, 3043, 3044, 3044, 3047, 3051, 3077, 3083, 3090, 3092, 3094, 3096, 3103, 3117, 3118, 3121, 3144, 3156, 3187, 3246, 3462, 3518
Zero-point energy: 1077 kJ/mol
Entropy at 298.15 K (vibrations below 60 cm^-1 counted as 60): 615.5 J/(mol K)
Rotational constants (GHz): 0.588, 0.188, 0.166

C#C[C@@H]1CC[C@](C=C)(C(=O)[C@H](C)C2(F)CCCCC2)NC1, C18H26FNO

47
C#C[C@@H]1CC[C@](C=C)(C(=O)[C@H](C)C2(F)CCCCC2)NC1
H 0.48 3.73 -2.26
H 0.14 -3.79 -0.07
C 0.68 0.87 -3.62
C -1.07 0.24 -0.56
H 2.10 2.16 0.74
H -1.54 2.72 -0.21
H 1.42 0.56 -0.70
H -0.21 -4.54 2.40
N 1.03 1.47 -0.90
C 1.51 -3.55 1.56
H -1.37 0.77 -3.24
C 1.12 2.31 0.29
H 1.67 1.06 -3.24
H 2.26 -2.83 1.89
H 0.24 -1.19 -1.46
H -1.43 -3.08 -1.39
H 0.37 2.05 1.05
C -0.57 -1.19 -0.73
C 0.51 4.59 0.98
C -1.07 2.69 -1.19
H 1.55 -2.83 -0.48
F 0.98 -0.79 1.00
C 0.13 5.24 1.93
H -1.46 -1.00 1.91
H -1.71 -2.66 1.39
C 0.82 -3.03 0.31
C 0.03 -1.76 0.57
C -0.07 3.83 -1.32
H -1.00 -2.62 3.75
C -0.36 1.34 -1.38
H 0.44 -1.71 3.34
C 0.94 3.77 -0.15
H 1.90 4.15 -0.50
H 2.03 -4.48 1.34
C -1.72 -2.03 -1.28
O -2.01 0.48 0.17
H -0.57 4.79 -1.33
C -0.26 -2.47 2.97
H -2.58 -1.97 -0.62
C -0.38 0.96 -2.83
C 0.50 -3.76 2.69
H 0.58 0.61 -4.67
H -0.20 5.81 2.76
H -1.87 2.78 -1.93
H 1.01 -4.11 3.59
H -2.01 -1.66 -2.26
C -0.95 -1.95 1.72

Vibrational wavenumbers, cm⁻¹: 17, 27, 42, 62, 83, 98, 110, 127, 146, 169, 198, 201, 212, 236, 239, 261, 264, 264, 314, 319, 349, 375, 390, 403, 426, 443, 452, 470, 488, 500, 515, 570, 602, 608, 640, 644, 646, 682, 718, 754, 782, 783, 792, 804, 849, 864, 898, 927, 931, 943, 948, 956, 960, 964, 973, 1004, 1018, 1029, 1044, 1059, 1074, 1081, 1091, 1101, 1102, 1112, 1129, 1139, 1168, 1169, 1178, 1186, 1192, 1241, 1254, 1266, 1285, 1298, 1308, 1314, 1316, 1325, 1336, 1351, 1357, 1367, 1378, 1382, 1391, 1392, 1393, 1400, 1411, 1413, 1437, 1476, 1482, 1488, 1494, 1496, 1497, 1504, 1506, 1510, 1514, 1522, 1681, 1756, 2168, 2997, 3015, 3036, 3044, 3044, 3047, 3048, 3050, 3054, 3062, 3065, 3079, 3082, 3091, 3096, 3106, 3109, 3115, 3123, 3126, 3134, 3141, 3156, 3249, 3463, 3547
Zero-point energy: 1077 kJ/mol
Entropy at 298.15 K (vibrations below 60 cm^-1 counted as 60): 618.7 J/(mol K)
Rotational constants (GHz): 0.502, 0.206, 0.175

C=CO[C@@H](N)/C=C\[Si](C)(C)C, C8H17NOSi

28
C=CO[C@@H](N)/C=C\[Si](C)(C)C
H 2.53 -0.62 -1.14
H 0.96 2.02 1.53
H -1.89 -4.14 1.76
H 1.25 3.42 0.48
H -1.22 -0.55 2.15
H -1.43 1.22 -0.21
C -0.88 1.47 -1.11
H 1.53 1.46 -3.26
C 1.48 2.36 0.63
H -1.14 2.49 -1.40
H 2.91 1.94 -2.27
H 1.58 3.07 -2.53
C 0.96 -1.49 -0.15
H -1.21 0.81 -1.92
Si 0.96 1.35 -0.85
C -2.94 -2.36 1.37
H 2.55 2.28 0.81
H -1.18 -1.22 -0.15
H -2.97 -1.34 1.01
C 1.83 2.02 -2.37
C 1.56 -0.42 -0.69
O -0.59 -2.81 1.00
C -0.37 -1.46 0.55
H 0.41 -0.64 2.21
N -0.38 -0.49 1.60
H -3.87 -2.79 1.71
H 1.42 -2.47 -0.18
C -1.85 -3.12 1.40

Vibrational wavenumbers, cm⁻¹: 29, 62, 91, 110, 143, 152, 162, 167, 183, 196, 206, 214, 223, 245, 297, 337, 397, 441, 536, 573, 588, 641, 679, 688, 701, 703, 713, 723, 779, 783, 835, 847, 863, 868, 880, 953, 975, 1001, 1008, 1011, 1149, 1214, 1232, 1238, 1278, 1281, 1291, 1346, 1368, 1396, 1436, 1454, 1457, 1463, 1465, 1468, 1475, 1484, 1647, 1671, 1675, 3025, 3028, 3029, 3052, 3102, 3104, 3106, 3108, 3110, 3130, 3131, 3160, 3174, 3200, 3266, 3506, 3596
Zero-point energy: 624 kJ/mol
Entropy at 298.15 K (vibrations below 60 cm^-1 counted as 60): 507.5 J/(mol K)
Rotational constants (GHz): 1.882, 0.461, 0.441

C#Cc1cccc(C(C)(C)COC(F)(F)F)c1, C13H13F3O

30
C#Cc1cccc(C(C)(C)COC(F)(F)F)c1
O -1.85 -2.36 -0.51
C 0.38 1.67 0.43
C 0.60 0.40 -0.08
H -1.54 1.32 -1.62
C -0.50 -0.39 -0.79
H 3.86 0.06 0.85
C -2.24 -3.44 0.17
H 3.44 2.33 1.75
C -0.83 -1.56 0.12
C 2.88 0.52 0.73
H 0.29 -0.05 -2.77
H 0.85 -1.56 -2.05
H -2.20 0.78 -0.07
C 2.66 1.79 1.24
H 0.05 -2.19 0.29
H -2.51 -0.15 -1.53
H 2.08 -1.16 -0.31
H 0.73 5.75 2.45
C 1.87 -0.17 0.08
C 0.92 4.78 2.06
H -0.80 -1.44 -2.66
C 1.14 3.68 1.62
C 1.40 2.37 1.09
C -0.01 -0.89 -2.15
C -1.76 0.44 -1.01
H -0.58 2.15 0.33
F -2.75 -3.13 1.37
H -1.20 -1.20 1.08
F -3.17 -4.06 -0.52
F -1.23 -4.29 0.40

Vibrational wavenumbers, cm⁻¹: 14, 27, 52, 66, 111, 134, 148, 162, 219, 231, 238, 270, 316, 317, 354, 363, 405, 434, 441, 450, 482, 492, 543, 577, 618, 626, 628, 648, 662, 684, 714, 721, 813, 822, 896, 913, 920, 934, 949, 966, 999, 1015, 1018, 1050, 1080, 1113, 1136, 1189, 1193, 1209, 1214, 1253, 1266, 1299, 1306, 1313, 1329, 1349, 1405, 1415, 1442, 1451, 1491, 1503, 1507, 1518, 1526, 1527, 1624, 1648, 2166, 3041, 3046, 3056, 3115, 3118, 3124, 3130, 3136, 3184, 3198, 3211, 3220, 3462
Zero-point energy: 610 kJ/mol
Entropy at 298.15 K (vibrations below 60 cm^-1 counted as 60): 534.5 J/(mol K)
Rotational constants (GHz): 0.979, 0.203, 0.197

N#CCC(=O)SCc1ccncc1, C9H8N2OS

21
N#CCC(=O)SCc1ccncc1
H 2.32 2.40 0.48
N 3.33 2.43 3.47
C 3.06 2.05 2.41
C 0.37 -1.62 -0.07
H -1.54 -0.21 1.30
C -2.39 -0.47 -2.39
H 3.65 1.25 0.56
S 1.83 -0.57 -0.35
C 2.74 1.58 1.07
C -1.76 -0.30 0.24
C -0.89 -0.99 -0.60
H -0.59 -1.60 -2.65
H 0.59 -2.55 -0.59
O 0.90 0.31 1.96
C 1.71 0.45 1.08
H -3.60 0.80 0.34
N -3.24 0.19 -1.59
H 0.31 -1.80 1.00
C -1.22 -1.07 -1.95
C -2.91 0.26 -0.30
H -2.67 -0.53 -3.43

Vibrational wavenumbers, cm⁻¹: 15, 25, 55, 67, 118, 139, 201, 245, 317, 341, 356, 383, 420, 490, 500, 527, 577, 677, 711, 762, 804, 833, 848, 872, 889, 926, 941, 982, 1006, 1008, 1043, 1093, 1105, 1173, 1227, 1236, 1245, 1270, 1284, 1347, 1372, 1447, 1451, 1458, 1532, 1612, 1647, 1760, 2310, 3063, 3080, 3114, 3144, 3172, 3177, 3189, 3208
Zero-point energy: 405 kJ/mol
Entropy at 298.15 K (vibrations below 60 cm^-1 counted as 60): 467.9 J/(mol K)
Rotational constants (GHz): 1.578, 0.351, 0.315